Bonds broken and formed, calculated (gas phase, 298.15 K, bond dissociation enthalpies in kcal/mol, ±0.5 kcal/mol)

CC(CS)CC(=O)O + hydrogen fluoride, F → CC(F)CC(=O)O + methanethiol, CS
Broken: C-C in CC(CS)CC(=O)O 82.8, F-H in hydrogen fluoride, F 136.3
Formed: C-F in CC(F)CC(=O)O 114.4, C-H in methanethiol, CS 94.8
ΔH = 219.1 - 209.2 = 9.9 kcal/mol

CC(CS)CC(F)(F)F + water, O → OC(CS)CC(F)(F)F + methane, C
Broken: C-C in CC(CS)CC(F)(F)F 87.7, O-H in water, O 118.6
Formed: C-O in OC(CS)CC(F)(F)F 95.0, C-H in methane, C 104.7
ΔH = 206.3 - 199.7 = 6.6 kcal/mol